Conformers of OCC[C@H]1C[C@@H](CCO)OCN1 (computed, gas phase, atoms numbered as in the SMILES, hydrogens last, machine-learned potential, ±0.1 kcal/mol):

conformer,shape,ΔE (kcal/mol)
1,H13-O1-C2-C3 -51°; O1-C2-C3-C4 69°; C2-C3-C4-C5 173°; C5-C6-C7-C8 66°; C6-C7-C8-O9 71°; C3 on C4 equatorial; C7 on C6 equatorial; hydrogen bond O1-H···N12 2.05 Å; hydrogen bond O9-H···O10 1.98 Å,0.00
2,H13-O1-C2-C3 46°; O1-C2-C3-C4 -63°; C2-C3-C4-C5 -58°; C5-C6-C7-C8 -64°; C6-C7-C8-O9 -172°; C3 on C4 equatorial; C7 on C6 equatorial; hydrogen bond O1-H···N12 2.01 Å,6.00
3,H13-O1-C2-C3 -68°; O1-C2-C3-C4 -175°; C2-C3-C4-C5 173°; C5-C6-C7-C8 67°; C6-C7-C8-O9 177°; C3 on C4 equatorial; C7 on C6 equatorial,6.16